# Vibrations (calculated, gas phase, harmonic)

## C=C(/C=C/c1ccc(C#N)cc1)OC(F)(F)F, C12H8F3NO

Vibrational wavenumbers, cm⁻¹: 15, 24, 49, 55, 111, 123, 138, 166, 181, 201, 285, 317, 396, 405, 427, 437, 456, 499, 542, 544, 556, 598, 600, 623, 657, 719, 722, 738, 759, 838, 846, 858, 863, 869, 885, 972, 981, 989, 991, 1021, 1037, 1131, 1198, 1222, 1225, 1233, 1256, 1285, 1300, 1322, 1331, 1349, 1361, 1440, 1458, 1547, 1603, 1654, 1660, 1700, 2280, 3181, 3187, 3189, 3192, 3198, 3211, 3213, 3293
Zero-point energy: 109.7 kcal/mol
Entropy at 298.15 K (vibrations below 60 cm^-1 counted as 60): 519.0 J/(mol K)
Rotational constants (GHz): 1.670, 0.147, 0.138

## C=C(/C=C\c1ccc(C(F)(F)F)cc1)NC(C)=O, C13H12F3NO

Vibrational wavenumbers, cm⁻¹: 6, 7, 23, 30, 43, 66, 94, 132, 153, 188, 225, 248, 272, 316, 371, 397, 403, 414, 432, 446, 498, 545, 579, 586, 590, 607, 623, 639, 655, 730, 736, 751, 776, 793, 823, 861, 870, 889, 911, 979, 984, 986, 992, 1001, 1036, 1054, 1056, 1090, 1129, 1176, 1187, 1207, 1209, 1246, 1274, 1324, 1332, 1345, 1359, 1404, 1416, 1437, 1453, 1476, 1495, 1550, 1555, 1614, 1647, 1666, 1692, 1765, 3050, 3125, 3155, 3165, 3175, 3182, 3184, 3189, 3205, 3217, 3293, 3638
Zero-point energy: 142.2 kcal/mol
Entropy at 298.15 K (vibrations below 60 cm^-1 counted as 60): 559.3 J/(mol K)
Rotational constants (GHz): 0.737, 0.237, 0.200

## C=C(/C=C/c1ccc(C(F)(F)F)cc1)[S@@](C)=O, C12H11F3OS

Vibrational wavenumbers, cm⁻¹: 5, 14, 33, 59, 77, 121, 133, 143, 191, 209, 210, 263, 277, 298, 339, 378, 402, 404, 408, 449, 493, 524, 560, 585, 606, 629, 647, 666, 690, 717, 755, 775, 842, 848, 864, 886, 946, 956, 972, 976, 978, 990, 995, 1034, 1092, 1117, 1131, 1178, 1204, 1209, 1226, 1264, 1298, 1330, 1331, 1341, 1357, 1360, 1419, 1448, 1456, 1469, 1557, 1618, 1635, 1665, 1682, 3048, 3144, 3149, 3157, 3158, 3161, 3183, 3197, 3209, 3216, 3246
Zero-point energy: 128.1 kcal/mol
Entropy at 298.15 K (vibrations below 60 cm^-1 counted as 60): 547.6 J/(mol K)
Rotational constants (GHz): 1.465, 0.129, 0.123

## C=C(/C=C\c1ccc(C(F)(F)F)cc1)[S@@](C)=O, C12H11F3OS

Vibrational wavenumbers, cm⁻¹: 3, 21, 29, 49, 78, 105, 135, 176, 208, 217, 235, 253, 285, 317, 327, 363, 400, 409, 429, 456, 493, 544, 578, 586, 612, 620, 649, 692, 701, 746, 755, 788, 802, 831, 854, 875, 946, 953, 959, 974, 979, 992, 995, 1037, 1091, 1118, 1129, 1171, 1179, 1199, 1207, 1209, 1256, 1327, 1331, 1344, 1359, 1414, 1436, 1454, 1455, 1472, 1557, 1619, 1660, 1667, 1682, 3041, 3139, 3142, 3149, 3158, 3161, 3185, 3202, 3214, 3216, 3245
Zero-point energy: 128.2 kcal/mol
Entropy at 298.15 K (vibrations below 60 cm^-1 counted as 60): 543.9 J/(mol K)
Rotational constants (GHz): 0.985, 0.168, 0.157